**Conformers, calculated (isolated molecules, atoms numbered as in the SMILES, hydrogens last, machine-learned potential, ±0.004 eV)**

CCOc1c(NO)cc(/C=N/O)c(O)c1C[C@@H](O)C(N)=O:

conformer: shape | relative energy (eV)
1: C1-C2-O3-C4 175°; C2-O3-C4-C5 96°; C4-C5-N6-O7 154°; C5-N6-O7-H28 125°; C8-C9-C10-N11 180°; hydrogen bond O14-H···N11 1.77 Å | 0.000
2: C1-C2-O3-C4 -176°; C2-O3-C4-C5 83°; C4-C5-N6-O7 156°; C5-N6-O7-H28 120°; C8-C9-C10-N11 -5°; hydrogen bond O14-H···O18 1.76 Å; hydrogen bond O18-H···O21 1.92 Å | 0.096
3: C1-C2-O3-C4 -109°; C2-O3-C4-C5 106°; C4-C5-N6-O7 151°; C5-N6-O7-H28 127°; C8-C9-C10-N11 179°; hydrogen bond O14-H···N11 1.77 Å; hydrogen bond O18-H···O21 1.99 Å | 0.192
4: C1-C2-O3-C4 73°; C2-O3-C4-C5 -107°; C4-C5-N6-O7 -151°; C5-N6-O7-H28 -127°; C8-C9-C10-N11 -180°; hydrogen bond O14-H···N11 1.78 Å; hydrogen bond O18-H···O21 2.05 Å | 0.206
5: C1-C2-O3-C4 80°; C2-O3-C4-C5 76°; C4-C5-N6-O7 153°; C5-N6-O7-H28 127°; C8-C9-C10-N11 179°; hydrogen bond O14-H···N11 1.79 Å | 0.223

CCOc1c(NO)cc(/C=N\O)c(O)c1C[C@@H](O)C(N)=O:

1: C1-C2-O3-C4 -177°; C2-O3-C4-C5 83°; C4-C5-N6-O7 155°; C5-N6-O7-H28 120°; C8-C9-C10-N11 -20°; hydrogen bond O14-H···O18 1.76 Å; hydrogen bond O18-H···O21 1.92 Å | 0.000
2: C1-C2-O3-C4 176°; C2-O3-C4-C5 94°; C4-C5-N6-O7 155°; C5-N6-O7-H28 126°; C8-C9-C10-N11 144°; hydrogen bond O14-H···O12 1.69 Å | 0.023
3: C1-C2-O3-C4 175°; C2-O3-C4-C5 90°; C4-C5-N6-O7 155°; C5-N6-O7-H28 126°; C8-C9-C10-N11 145°; hydrogen bond O14-H···O12 1.69 Å | 0.092
4: C1-C2-O3-C4 -177°; C2-O3-C4-C5 85°; C4-C5-N6-O7 159°; C5-N6-O7-H28 124°; C8-C9-C10-N11 142°; hydrogen bond O14-H···O12 1.72 Å; hydrogen bond O18-H···O21 2.01 Å | 0.279
5: C1-C2-O3-C4 159°; C2-O3-C4-C5 77°; C4-C5-N6-O7 155°; C5-N6-O7-H28 126°; C8-C9-C10-N11 -145°; hydrogen bond O14-H···O12 1.72 Å | 0.301

C/N=C(\C=O)CCl:

1: N2-C3-C4-O5 163°; N2-C3-C6-Cl7 106° | 0.000
2: N2-C3-C4-O5 -17°; N2-C3-C6-Cl7 121° | 0.000

13
C/N=C(\C=O)CCl conformer 1, 0.000 eV
C 1.8330 -0.4499 0.7087
N 0.4568 -0.0596 0.9947
C -0.3938 0.0490 0.0534
C -0.1168 -0.2001 -1.4030
O -1.0080 -0.3735 -2.2000
C -1.7940 0.4559 0.3926
Cl -2.0496 2.1524 -0.1154
H 2.2898 -0.7768 1.6373
H 1.9203 -1.2544 -0.0206
H 2.3907 0.4157 0.3494
H 0.9362 -0.2216 -1.7168
H -1.9415 0.4043 1.4644
H -2.5232 -0.1414 -0.1447

13
C/N=C(\C=O)CCl conformer 2, 0.000 eV
C 0.2601 1.9895 -0.3611
N -0.4379 0.7529 -0.6773
C -0.2010 -0.3226 -0.0413
C 0.7721 -0.5120 1.0924
O 1.6654 0.2551 1.3576
C -0.9792 -1.5490 -0.4158
Cl 0.1511 -2.8353 -0.9389
H 1.2606 1.9597 -0.7912
H -0.2912 2.8078 -0.8138
H 0.3703 2.1577 0.7087
H 0.6099 -1.4251 1.6910
H -1.5332 -1.9529 0.4284
H -1.6469 -1.3258 -1.2386

CC(C)C[C@@](N)(C#N)[Si](C)(C)C:

1: C1-C2-C4-C5 177°; C2-C4-C5-N6 -49°; C4-C5-N6-H22 63°; C4-C5-Si9-C10 58° | 0.000
2: C1-C2-C4-C5 -174°; C2-C4-C5-N6 170°; C4-C5-N6-H22 170°; C4-C5-Si9-C10 -80° | 0.027
3: C1-C2-C4-C5 175°; C2-C4-C5-N6 -46°; C4-C5-N6-H22 -56°; C4-C5-Si9-C10 71° | 0.064
4: C1-C2-C4-C5 -66°; C2-C4-C5-N6 72°; C4-C5-N6-H22 173°; C4-C5-Si9-C10 -166° | 0.089
5: C1-C2-C4-C5 -142°; C2-C4-C5-N6 -56°; C4-C5-N6-H22 61°; C4-C5-Si9-C10 -169° | 0.105